Enthalpies of isomers of C14H20N5O4P (computed, gas phase, 298.15 K, from a machine-learned potential, ±0.3 kcal/mol)

isomer	ΔH relative to the lowest isomer listed (kcal/mol)
COC(=O)/C(=N/c1cnc(P(C)C)cn1)[C@H]1COCN(C(N)=O)C1	1.8
COC(=O)/C(=N\c1cnc(P(C)C)cn1)[C@H]1COCN(C(N)=O)C1	0.0